# Computed bond dissociation enthalpies (gas phase, 298.15 K, from a machine-learned potential, ±0.4 kcal/mol)

## N=CCC(N)=O

bond	radicals formed	bond dissociation enthalpy (kcal/mol)
C-C	[CH2]C=N + N[C]=O	78.1
C-H	N=C[CH]C(N)=O + hydrogen atom, [H]	86.9
C-C	[CH]=N + [CH2]C(N)=O	87.1
N-H	[N]=CCC(N)=O + hydrogen atom, [H]	92.1
C-H	N=[C]CC(N)=O + hydrogen atom, [H]	95.9
C-N	N=CC[C]=O + amino radical, [NH2]	100.9
N-H	[NH]C(=O)CC=N + hydrogen atom, [H]	114.0

## COC1CCC(C)CC1

bond	radicals formed	bond dissociation enthalpy (kcal/mol)
C-O	methyl radical, [CH3] + CC1CCC([O])CC1	83.3
C-O	methoxy radical, C[O] + CC1CC[CH]CC1	86.6
C-C	COC1CC[CH]CC1 + methyl radical, [CH3]	89.5
C-H	CO[C]1CCC(C)CC1 + hydrogen atom, [H]	95.1
C-H	[CH2]OC1CCC(C)CC1 + hydrogen atom, [H]	95.4
C-H	COC1CC[C](C)CC1 + hydrogen atom, [H]	97.4
C-H	COC1C[CH]C(C)CC1 + hydrogen atom, [H]	99.1
C-H	COC1[CH]CC(C)CC1 + hydrogen atom, [H]	99.4
C-H	[CH2]C1CCC(OC)CC1 + hydrogen atom, [H]	101.8

## OC1CNC1Cl

bond	radicals formed	bond dissociation enthalpy (kcal/mol)
C-Cl	OC1[CH]NC1 + chlorine atom, [Cl]	84.2
C-H	OC1CN[C]1Cl + hydrogen atom, [H]	95.7
C-H	OC1[CH]NC1Cl + hydrogen atom, [H]	96.4
C-H	O[C]1CNC1Cl + hydrogen atom, [H]	98.2
N-H	OC1C[N]C1Cl + hydrogen atom, [H]	99.3
C-O	hydroxyl radical, [OH] + ClC1[CH]CN1	99.7
O-H	[O]C1CNC1Cl + hydrogen atom, [H]	107.4